Enthalpies of isomers of C10H11NO3 (calculated, isolated molecules, 298.15 K, ±0.2 kcal/mol)

isomer                            relative enthalpy (kcal/mol)
C/C(=C\c1ccc([N+](=O)[O-])cc1)CO  0.0
C/C(=C/c1ccc([N+](=O)[O-])cc1)CO  0.6